Electron affinities of radicals, calculated (isolated molecules, 298.15 K, ±0.02 eV)

radical: anion; electron affinity (eV)
CSc1ncccc1C[NH]: CSc1ncccc1C[NH-]; 1.228
CN=C(CC#N)c1ccc([NH])cc1: CN=C(CC#N)c1ccc([NH-])cc1; 2.292
COC1=NC(F)=C[N]1: COc1nc(F)c[n-]1; 2.337
CN=C([CH]C#N)c1ccc(N)cc1: CN=C([CH-]C#N)c1ccc(N)cc1; 2.506
O=C[CH]S(=O)(=O)NCC1CC1: O=C[CH-]S(=O)(=O)NCC1CC1; 3.206
O=CCS(=O)(=O)[N]CC1CC1: O=CCS(=O)(=O)[N-]CC1CC1; 3.395